# Calculated reaction enthalpies from bond strengths (gas phase, 298.15 K, bond dissociation enthalpies in kcal/mol, from a machine-learned potential, ±0.6 kcal/mol)

C=Cc1nc(C#N)cc(OC)n1 + Cl -> C=Cc1nc(Cl)cc(OC)n1 + C#N
Broken: C-C in C=Cc1nc(C#N)cc(OC)n1 125.2, Cl-H in Cl 103.0
Formed: C-Cl in C=Cc1nc(Cl)cc(OC)n1 93.1, C-H in C#N 126.3
ΔH = 228.2 - 219.4 = 8.8 kcal/mol

N#CCc1cc(=O)c2ccccc2o1 + O -> O=c1cc(O)oc2ccccc12 + CC#N
Broken: C-C in N#CCc1cc(=O)c2ccccc2o1 95.9, O-H in O 118.6
Formed: C-O in O=c1cc(O)oc2ccccc12 116.7, C-H in CC#N 96.3
ΔH = 214.5 - 213.0 = 1.5 kcal/mol

O=COCCC(=O)O + CCl -> CC(CC(=O)O)OC=O + Cl
Broken: C-H in O=COCCC(=O)O 99.1, C-Cl in CCl 83.6
Formed: C-C in CC(CC(=O)O)OC=O 91.1, H-Cl in Cl 103.0
ΔH = 182.7 - 194.1 = -11.4 kcal/mol